Conformers, calculated (isolated molecules, atoms numbered as in the SMILES, hydrogens last, ±0.4 kJ/mol)

O=C(OCF)OC[N+](=O)[O-]:

{"conformer": "1", "shape": "O1-C2-O3-C4 3°; C2-O3-C4-F5 83°; O1-C2-O6-C7 6°; C2-O6-C7-N8 79°; O6-C7-N8-O9 174°", "delta_e_kj_per_mol": 0.00}
{"conformer": "2", "shape": "O1-C2-O3-C4 5°; C2-O3-C4-F5 84°; O1-C2-O6-C7 -5°; C2-O6-C7-N8 -78°; O6-C7-N8-O9 -176°", "delta_e_kj_per_mol": 2.73}
{"conformer": "3", "shape": "O1-C2-O3-C4 1°; C2-O3-C4-F5 -174°; O1-C2-O6-C7 -6°; C2-O6-C7-N8 -78°; O6-C7-N8-O9 6°", "delta_e_kj_per_mol": 8.64}
{"conformer": "4", "shape": "O1-C2-O3-C4 -177°; C2-O3-C4-F5 -77°; O1-C2-O6-C7 9°; C2-O6-C7-N8 80°; O6-C7-N8-O9 175°", "delta_e_kj_per_mol": 12.61}

14
O=C(OCF)OC[N+](=O)[O-] conformer 1, 0.00 kJ/mol
O -0.342 0.817 -0.887
C -0.501 -0.035 -0.065
O -1.494 -0.131 0.822
C -2.477 0.869 0.711
F -3.364 0.514 -0.257
O 0.303 -1.100 0.130
C 1.461 -1.077 -0.633
N 2.487 -0.148 -0.024
O 3.572 -0.170 -0.577
O 2.165 0.531 0.928
H -2.987 0.888 1.667
H -2.027 1.818 0.439
H 1.901 -2.066 -0.613
H 1.302 -0.711 -1.642

14
O=C(OCF)OC[N+](=O)[O-] conformer 2, 2.73 kJ/mol
O -1.112 -0.031 -0.604
C -0.235 -0.498 0.059
O 0.317 -1.708 -0.062
C -0.137 -2.456 -1.164
F 0.570 -2.095 -2.266
O 0.359 0.100 1.110
C -0.057 1.407 1.326
N 0.602 2.355 0.352
O 0.336 3.529 0.545
O 1.315 1.899 -0.516
H 0.081 -3.491 -0.928
H -1.189 -2.264 -1.348
H -1.124 1.545 1.187
H 0.276 1.708 2.310

14
O=C(OCF)OC[N+](=O)[O-] conformer 3, 8.64 kJ/mol
O 0.406 0.935 0.729
C 0.516 0.071 -0.095
O 1.496 -0.810 -0.193
C 2.475 -0.673 0.831
F 3.446 -1.550 0.510
O -0.344 -0.155 -1.110
C -1.487 0.629 -1.067
N -2.470 0.097 -0.049
O -2.135 -0.833 0.655
O -3.539 0.681 -0.034
H 2.039 -0.942 1.790
H 2.873 0.337 0.831
H -1.293 1.654 -0.770
H -1.982 0.560 -2.027

14
O=C(OCF)OC[N+](=O)[O-] conformer 4, 12.61 kJ/mol
O 0.642 -1.623 -1.060
C 0.488 -0.457 -0.888
O 1.267 0.476 -1.440
C 1.056 1.831 -1.134
F -0.017 2.298 -1.828
O -0.500 0.094 -0.132
C -1.233 -0.831 0.596
N -0.489 -1.226 1.851
O -1.113 -1.959 2.595
O 0.636 -0.800 2.017
H 1.946 2.342 -1.482
H 0.874 1.970 -0.074
H -2.151 -0.360 0.924
H -1.406 -1.755 0.055

O[C@@H]1CCCCCCN1:

{"conformer": "1", "shape": "H10-O1-C2-C3 76°", "delta_e_kj_per_mol": 0.00}
{"conformer": "2", "shape": "H10-O1-C2-C3 -173°", "delta_e_kj_per_mol": 2.26}
{"conformer": "3", "shape": "H10-O1-C2-C3 55°", "delta_e_kj_per_mol": 2.55}
{"conformer": "4", "shape": "H10-O1-C2-C3 50°", "delta_e_kj_per_mol": 6.23}
{"conformer": "5", "shape": "H10-O1-C2-C3 38°", "delta_e_kj_per_mol": 6.65}

CC(=O)NCNC(=O)NCc1ccccc1:

{"conformer": "1", "shape": "C1-C2-N4-C5 -171°; C2-N4-C5-N6 67°; N4-C5-N6-C7 69°; C5-N6-C7-O8 14°; N6-C7-N9-C10 10°", "delta_e_kj_per_mol": 0.00}
{"conformer": "2", "shape": "C1-C2-N4-C5 174°; C2-N4-C5-N6 -66°; N4-C5-N6-C7 -66°; C5-N6-C7-O8 -12°; N6-C7-N9-C10 171°", "delta_e_kj_per_mol": 1.67}
{"conformer": "3", "shape": "C1-C2-N4-C5 -175°; C2-N4-C5-N6 67°; N4-C5-N6-C7 65°; C5-N6-C7-O8 13°; N6-C7-N9-C10 -172°", "delta_e_kj_per_mol": 3.61}